Enthalpies of isomers, computed (isolated molecules, 298.15 K, from a machine-learned potential, ±0.3 kcal/mol):

C10H14N10O4

isomer	ΔH relative to the lowest isomer listed (kcal/mol)
C=C(OCNN)c1nc(C(=O)NCCO)nn1/C=N\c1nnno1	3.7
C=C(OCNN)c1nc(C(=O)NCCO)nn1/C=N/c1nnno1	0.0

C11H19N3O4S

isomer	ΔH relative to the lowest isomer listed (kcal/mol)
CC(=O)N[C@@H]1[C@H](CO)CC[C@@H](S(C)(=O)=O)CN1C#N	4.7
CC(=O)N[C@@H]1[C@@H](CO)CC[C@@H](S(C)(=O)=O)CN1C#N	3.7
CC(=O)N[C@@H]1[C@H](CO)CC[C@H](S(C)(=O)=O)CN1C#N	0.0

C8H12O2

isomer	ΔH relative to the lowest isomer listed (kcal/mol)
C=CCC(=O)/C=C(/O)CC	9.7
C=CCC(=O)/C=C(\O)CC	0.0

C13H23N3O2

isomer	ΔH relative to the lowest isomer listed (kcal/mol)
CC[C@@H]1CCNC[C@@H]1C(=O)[C@@H]1CCCN1/C=N\O	3.4
CC[C@@H]1CCNC[C@@H]1C(=O)[C@H]1CCCN1/C=N\O	3.0
CC[C@@H]1CCNC[C@H]1C(=O)[C@@H]1CCCN1/C=N/O	0.3
CC[C@@H]1CCNC[C@H]1C(=O)[C@@H]1CCCN1/C=N\O	0.0